Enthalpies of isomers (computed, isolated molecules, 298.15 K)

C12H17BN4O5 (±0.9 kcal/mol)

isomer,enthalpy above the lowest of these (kcal/mol)
Cc1ccncc1B(O)OC(=O)N[C@@H]1CCNC[C@@H]1[N+](=O)[O-],26.3
CCN(N)CNc1ccc(C#N)c(O)c1B(O)OC(=O)OC,0.0

C6H7Br (±0.3 kcal/mol)

isomer,enthalpy above the lowest of these (kcal/mol)
C=C(C)[C@@H]1C=C1Br,54.3
C=C(C)CC#CBr,41.1
CC#C[C@@H]1C[C@H]1Br,40.1
C=C(C)C=C=CBr,30.7
CC#C/C=C\CBr,28.9
BrC1C=CCC=C1,0.0

C15H19ClN4O3 (±0.3 kcal/mol)

isomer,enthalpy above the lowest of these (kcal/mol)
CNc1cc2ncoc2c([N+](=O)[O-])c1NC[C@H]1CC[C@H](Cl)CC1,0.1
CNc1cc2ncoc2c([N+](=O)[O-])c1NC[C@H]1CC[C@@H](Cl)CC1,0.0

C4H10BNO2 (±0.4 kcal/mol)

isomer,enthalpy above the lowest of these (kcal/mol)
CC(C)BC[N+](=O)[O-],122.9
CN(C)CBC(=O)O,70.7
CC(=O)OCBCN,63.9
COC(=O)CBCN,62.8
NCCBCC(=O)O,51.9
CC(=O)OBCCN,26.5
COBCNC(C)=O,26.3
NC[C@@H]1C[C@H]1B(O)O,0.0